## Bond lengths and angles (computed, isolated molecules, atoms numbered as in the SMILES, hydrogens last)

### CC(=O)N[C@@H]1NC[C@@H](OCP(C)C)C[C@H]1Cc1nnon1

bond,length (Å)
C1-C2,1.507
C2=O3,1.220
C2-N4,1.363
N4-C5,1.453
C5-N6,1.455
N6-C7,1.457
C7-C8,1.526
C8-O9,1.417
O9-C10,1.416
C10-P11,1.843
P11-C12,1.835
P11-C13,1.835
C8-C14,1.516
C14-C15,1.527
C15-C16,1.533
C16-C17,1.485
C17:N18,1.386
N18:N19,1.254
N19:O20,1.389
O20:N21,1.357
C15-C5,1.537
N21:C17,1.299

angle,value (degrees)
C1-C2-O3,121.9
C1-C2-N4,115.7
O3-C2-N4,122.4
C2-N4-C5,122.0
N4-C5-N6,109.9
N4-C5-C15,112.1
N6-C5-C15,113.6
C5-N6-C7,112.1
N6-C7-C8,112.7
C7-C8-O9,112.4
C7-C8-C14,109.8
O9-C8-C14,106.8
C8-O9-C10,114.0
O9-C10-P11,112.1

### CCCNc1cccc(S)c1

bond,length (Å)
C1-C2,1.521
C2-C3,1.517
C3-N4,1.448
N4-C5,1.386
C5:C6,1.403
C6:C7,1.383
C7:C8,1.393
C8:C9,1.390
C9-S10,1.765
C9:C11,1.396
C11:C5,1.396

angle,value (degrees)
C1-C2-C3,111.8
C2-C3-N4,110.4
C3-N4-C5,120.7
N4-C5-C6,119.5
N4-C5-C11,121.6
C6-C5-C11,118.9
C5-C6-C7,120.2
C6-C7-C8,121.2
C7-C8-C9,118.7
C8-C9-S10,122.6
C8-C9-C11,120.8
S10-C9-C11,116.7
C9-C11-C5,120.3

### O=CCNC(=O)c1ccccc1

bond,length (Å)
O1=C2,1.208
C2-C3,1.500
C3-N4,1.433
N4-C5,1.358
C5=O6,1.221
C5-C7,1.495
C7:C8,1.394
C8:C9,1.388
C9:C10,1.392
C10:C11,1.390
C11:C12,1.390
C12:C7,1.395

angle,value (degrees)
O1-C2-C3,123.4
C2-C3-N4,110.0
C3-N4-C5,120.1
N4-C5-O6,121.4
N4-C5-C7,116.4
O6-C5-C7,122.1
C5-C7-C8,117.3
C5-C7-C12,123.1
C8-C7-C12,119.6
C7-C8-C9,120.2
C8-C9-C10,120.1
C9-C10-C11,119.9
C10-C11-C12,120.1
C11-C12-C7,120.1

### C=CC[C@@H](Cl)CCc1ccc(C#N)cc1

bond,length (Å)
C1=C2,1.332
C2-C3,1.496
C3-C4,1.522
C4-Cl5,1.804
C4-C6,1.517
C6-C7,1.531
C7-C8,1.504
C8:C9,1.395
C9:C10,1.388
C10:C11,1.395
C11-C12,1.434
C12#N13,1.158
C11:C14,1.396
C14:C15,1.386
C15:C8,1.397

angle,value (degrees)
C1-C2-C3,123.5
C2-C3-C4,113.8
C3-C4-Cl5,109.5
C3-C4-C6,112.0
Cl5-C4-C6,109.5
C4-C6-C7,114.7
C6-C7-C8,112.2
C7-C8-C9,120.9
C7-C8-C15,120.4
C9-C8-C15,118.7
C8-C9-C10,121.0
C9-C10-C11,119.7
C10-C11-C12,120.0
C10-C11-C14,120.0

### C(=N/[C@@H]1C[C@@H]2CCN[C@@H]2C1)/c1ccc2ccccc2c1

bond,length (Å)
C1=N2,1.275
N2-C3,1.457
C3-C4,1.534
C4-C5,1.539
C5-C6,1.538
C6-C7,1.531
C7-N8,1.465
N8-C9,1.470
C9-C10,1.526
C1-C11,1.482
C11:C12,1.420
C12:C13,1.368
C13:C14,1.417
C14:C15,1.416
C15:C16,1.371
C16:C17,1.413
C17:C18,1.371
C18:C19,1.417
C19:C20,1.416
C10-C3,1.536
C20:C11,1.377
C9-C5,1.563
C19:C14,1.418

angle,value (degrees)
N2-C1-C11,130.5
C1-N2-C3,121.2
N2-C3-C4,109.1
N2-C3-C10,109.6
C4-C3-C10,102.6
C3-C4-C5,106.4
C4-C5-C6,115.8
C4-C5-C9,105.5
C6-C5-C9,104.1
C5-C6-C7,103.3
C6-C7-N8,105.3
C7-N8-C9,104.0
N8-C9-C10,112.9
N8-C9-C5,107.2

### OC[C@@H]([SiH3])CC1CC1

bond,length (Å)
O1-C2,1.418
C2-C3,1.527
C3-Si4,1.880
C3-C5,1.536
C5-C6,1.511
C6-C7,1.498
C7-C8,1.505
C8-C6,1.511

angle,value (degrees)
O1-C2-C3,114.1
C2-C3-Si4,110.0
C2-C3-C5,113.8
Si4-C3-C5,109.9
C3-C5-C6,115.6
C5-C6-C7,118.7
C5-C6-C8,120.4
C7-C6-C8,60.0
C6-C7-C8,60.4
C7-C8-C6,59.6